Computed conformers (isolated molecules, atoms numbered as in the SMILES, hydrogens last, ±0.4 kJ/mol)

N#CCSSCCCl:

conformer  shape                                                                     relative energy (kJ/mol)
1          C2-C3-S4-S5 -67°; C3-S4-S5-C6 89°; S4-S5-C6-C7 61°; S5-C6-C7-Cl8 64°      0.0
2          C2-C3-S4-S5 62°; C3-S4-S5-C6 -90°; S4-S5-C6-C7 132°; S5-C6-C7-Cl8 62°     2.4
3          C2-C3-S4-S5 -105°; C3-S4-S5-C6 93°; S4-S5-C6-C7 -62°; S5-C6-C7-Cl8 -57°   3.0
4          C2-C3-S4-S5 -72°; C3-S4-S5-C6 107°; S4-S5-C6-C7 -76°; S5-C6-C7-Cl8 -175°  3.4
5          C2-C3-S4-S5 64°; C3-S4-S5-C6 87°; S4-S5-C6-C7 70°; S5-C6-C7-Cl8 -178°     4.2

CN(C)[C@@H]1[C@@H](C(F)(F)F)CC[C@@]2(C#N)CCCC[C@@H]12:

conformer  shape                                relative energy (kJ/mol)
1          C1-N2-C4-C5 60°; C4-C5-C6-F7 58°     0.0
2          C1-N2-C4-C5 67°; C4-C5-C6-F7 50°     1.6
3          C1-N2-C4-C5 -94°; C4-C5-C6-F7 -179°  3.1
4          C1-N2-C4-C5 -160°; C4-C5-C6-F7 -52°  7.1
5          C1-N2-C4-C5 58°; C4-C5-C6-F7 67°     8.8

CN(C)[C@@H]1[C@@H](C(F)(F)F)CC[C@]2(C#N)CCCC[C@@H]12:

conformer  shape                                                                                                                                                                                                        relative energy (kJ/mol)
1          C1-N2-C4-C5 -142°; C4-C5-C6-F7 43°; N2 on C4 equatorial; C6 on C5 equatorial; C13 on C12 axial; C15 on C12 equatorial; C18 on C19 equatorial; C11 on C12 equatorial; C13 on C12 axial; C4 on C19 equatorial  0.0
2          C1-N2-C4-C5 51°; C4-C5-C6-F7 49°; N2 on C4 equatorial; C6 on C5 equatorial; C13 on C12 axial; C15 on C12 equatorial; C18 on C19 equatorial; C11 on C12 equatorial; C13 on C12 axial; C4 on C19 equatorial    0.3

CN(C)[C@@H]1[C@H](C(F)(F)F)CC[C@@]2(C#N)CCCC[C@H]12:

conformer  shape                                                                                                                                                                                                    relative energy (kJ/mol)
1          C1-N2-C4-C5 -144°; C4-C5-C6-F7 163°; N2 on C4 axial; C6 on C5 equatorial; C13 on C12 axial; C15 on C12 equatorial; C18 on C19 equatorial; C11 on C12 equatorial; C13 on C12 axial; C4 on C19 equatorial  0.0
2          C1-N2-C4-C5 -90°; C4-C5-C6-F7 48°                                                                                                                                                                        26.0
3          C1-N2-C4-C5 77°; C4-C5-C6-F7 163°                                                                                                                                                                        26.4

CN(C)c1cncc(C2CC2)c1:

conformer  shape                                 relative energy (kJ/mol)
1          C1-N2-C4-C5 -160°; C7-C8-C9-C10 146°  0.0
2          C1-N2-C4-C5 -17°; C7-C8-C9-C10 57°    4.1

COC[C@@H]1CC[C@@H](CC(C)=O)C1=O:

conformer  shape                                                                    relative energy (kJ/mol)
1          C1-O2-C3-C4 173°; O2-C3-C4-C5 54°; C6-C7-C8-C9 66°; C7-C8-C9-C10 177°    0.0
2          C1-O2-C3-C4 174°; O2-C3-C4-C5 56°; C6-C7-C8-C9 -73°; C7-C8-C9-C10 172°   2.5
3          C1-O2-C3-C4 175°; O2-C3-C4-C5 57°; C6-C7-C8-C9 -73°; C7-C8-C9-C10 176°   2.5
4          C1-O2-C3-C4 -179°; O2-C3-C4-C5 -64°; C6-C7-C8-C9 66°; C7-C8-C9-C10 179°  2.9
5          C1-O2-C3-C4 180°; O2-C3-C4-C5 -65°; C6-C7-C8-C9 -74°; C7-C8-C9-C10 175°  4.9